Reaction enthalpies from bond strengths, calculated (isolated molecules, 298.15 K, bond dissociation enthalpies in kJ/mol, from a machine-learned potential, ±2 kJ/mol)

c1csc(C2CC2)n1 + ClCl → ClC1(c2nccs2)CC1 + Cl: ΔH -116.7 kJ/mol
  broken: C-H in c1csc(C2CC2)n1 413.0, Cl-Cl in ClCl 242.0
  formed: C-Cl in ClC1(c2nccs2)CC1 340.6, H-Cl in Cl 431.1